Distorted molecules: calculated positions (Å) and forces (kJ/mol/Å, ±0.9); atoms in the order of the SMILES, hydrogens last

N#CCCC(=O)OP(=O)(O)O

Energy above the relaxed shape: 174.1 kJ/mol

Positions:
N1 1.074 2.980 3.541
C2 0.612 2.071 2.997
C3 -0.059 1.206 2.139
C4 0.443 0.966 0.808
C5 -0.117 -0.209 0.065
O6 -0.788 -1.084 0.550
O7 0.237 -0.181 -1.240
P8 -0.484 -1.197 -2.298
O9 -1.823 -0.770 -2.646
O10 0.577 -1.198 -3.449
O11 -0.268 -2.617 -1.680
H12 -1.038 0.952 2.380
H13 0.390 0.011 2.747
H14 0.087 1.874 0.321
H15 1.526 0.958 0.688
H16 0.207 -0.824 -4.254
H17 -0.680 -2.662 -0.806

Forces:
N1 38.6 -3.1 47.0
C2 12.9 225.8 12.1
C3 243.1 -687.2 354.4
C4 -8.5 149.6 -238.3
C5 -18.4 -5.0 24.3
O6 0.4 6.2 0.9
O7 5.6 5.6 13.1
P8 -1.5 -5.3 -0.8
O9 1.6 0.7 1.5
O10 -1.2 1.0 -1.1
O11 0.9 2.9 -2.1
H12 -189.9 45.1 -10.7
H13 -111.8 265.8 -117.3
H14 32.4 -4.9 -113.9
H15 -5.1 4.4 27.5
H16 1.5 -0.3 1.7
H17 -0.9 -1.0 1.7

C#CC/N=C/C=C\C#CC

Energy above the relaxed shape: 93.3 kJ/mol

Positions:
C1 -2.159 -3.902 1.545
C2 -2.110 -2.993 0.756
C3 -2.035 -1.896 -0.209
N4 -2.044 -0.607 0.469
C5 -1.018 0.129 0.282
C6 -0.928 1.439 0.901
C7 0.122 2.266 0.737
C8 1.268 1.970 -0.054
C9 2.258 1.754 -0.715
C10 3.449 1.483 -1.511
H11 -2.209 -4.697 2.246
H12 -3.175 -1.951 -1.051
H13 -1.146 -2.027 -0.837
H14 -0.177 -0.190 -0.342
H15 -1.762 1.740 1.519
H16 0.114 3.228 1.232
H17 3.339 0.554 -2.068
H18 4.326 1.396 -0.872
H19 3.626 2.288 -2.222

Forces:
C1 0.4 -4.6 5.5
C2 -23.3 22.6 -34.6
C3 -269.4 -2.1 -171.7
N4 -28.9 -29.4 -19.4
C5 8.4 0.7 -7.9
C6 -1.8 -3.0 3.4
C7 2.9 0.5 -2.1
C8 -1.0 -0.2 0.7
C9 0.6 -0.4 0.4
C10 -2.5 -2.3 -1.9
H11 1.3 0.6 -0.4
H12 336.9 14.0 245.9
H13 -23.7 0.1 -18.4
H14 -1.9 1.6 -0.8
H15 0.5 -0.8 -0.6
H16 -0.5 0.2 0.1
H17 0.4 1.6 1.0
H18 1.1 0.0 1.2
H19 0.3 0.9 -0.6

C[S@@](=O)/C=C\OCc1ccccc1

Energy above the relaxed shape: 140.8 kJ/mol

Positions:
C1 -4.013 0.963 0.472
S2 -2.596 1.246 -0.491
O3 -3.046 2.855 -1.097
C4 -1.479 1.781 0.694
C5 -0.750 0.790 1.200
O6 -1.010 -0.500 0.869
C7 0.100 -1.380 1.040
C8 1.224 -1.084 0.085
C9 0.955 -0.594 -1.192
C10 1.998 -0.343 -2.076
C11 3.314 -0.584 -1.695
C12 3.586 -1.073 -0.422
C13 2.543 -1.316 0.465
H14 -4.237 1.757 1.180
H15 -4.869 0.770 -0.171
H16 -3.699 0.052 0.979
H17 -1.340 2.813 0.984
H18 0.046 0.953 1.920
H19 -0.308 -2.375 0.872
H20 0.456 -1.325 2.073
H21 -0.067 -0.398 -1.486
H22 1.783 0.045 -3.062
H23 4.123 -0.385 -2.382
H24 4.606 -1.256 -0.118
H25 2.757 -1.685 1.461

Forces:
C1 -35.3 -104.3 81.2
S2 -185.2 641.9 -300.9
O3 129.4 -430.6 100.3
C4 75.9 -82.3 74.0
C5 53.5 -4.9 48.6
O6 3.9 13.2 14.3
C7 10.9 -8.2 3.2
C8 -1.8 1.5 -3.0
C9 2.9 -0.4 0.2
C10 1.5 0.2 -1.1
C11 -2.9 0.6 0.8
C12 -1.2 -0.8 -2.2
C13 -0.4 -0.2 3.3
H14 27.2 10.2 -21.9
H15 16.9 0.2 -11.3
H16 -61.4 -26.2 47.7
H17 -35.5 -5.0 -30.0
H18 4.2 -5.2 -2.0
H19 -1.1 0.6 -0.1
H20 -1.8 -0.3 -1.5
H21 -0.4 -0.1 -1.1
H22 -0.3 -0.3 1.2
H23 -0.3 -0.3 -0.2
H24 1.0 0.1 1.0
H25 0.2 0.6 -0.7

CC(C)CO[SiH2]c1ccc(C(F)(F)F)cc1

Energy above the relaxed shape: 739.9 kJ/mol

Positions:
C1 -2.179 -0.445 2.010
C2 -2.100 1.008 2.148
C3 -1.449 1.251 3.418
C4 -1.333 1.559 0.977
O5 -2.092 1.126 -0.070
Si6 -1.157 1.345 -1.854
C7 0.130 0.352 -1.877
C8 0.155 -1.029 -1.099
C9 1.267 -1.921 -1.220
C10 2.428 -1.582 -1.680
C11 3.529 -2.400 -1.663
F12 4.506 -2.263 -2.611
F13 3.237 -3.749 -1.455
F14 4.459 -2.108 -0.508
C15 2.498 -0.263 -2.234
C16 1.424 0.634 -2.293
H17 -1.328 -0.984 2.054
H18 -2.692 -0.755 0.938
H19 -2.666 -1.008 2.846
H20 -2.992 1.670 2.125
H21 -0.328 1.082 3.630
H22 -2.064 0.980 4.488
H23 -1.563 2.348 3.423
H24 -1.319 2.713 1.158
H25 -0.317 1.045 1.116
H26 -2.460 1.074 -2.971
H27 -0.793 2.800 -2.066
H28 -0.811 -1.579 -0.666
H29 1.211 -2.862 -0.697
H30 3.622 0.231 -2.623
H31 1.545 1.719 -2.490

Forces:
C1 -550.4 -226.8 -256.3
C2 -21.1 -25.9 3.2
C3 58.3 271.5 521.5
C4 117.8 66.4 218.0
O5 185.5 84.8 -564.9
Si6 -934.6 423.2 161.3
C7 583.3 -896.5 307.0
C8 -194.7 4.2 -207.2
C9 -524.6 -49.9 322.6
C10 67.5 585.4 -347.8
C11 769.2 -393.6 266.5
F12 -230.2 -44.1 -8.7
F13 36.6 232.0 -88.4
F14 -260.3 -29.7 -134.6
C15 381.7 173.4 -104.4
C16 24.2 109.8 17.3
H17 362.4 -78.1 -35.3
H18 98.1 48.2 277.8
H19 -61.9 92.6 -59.1
H20 -30.9 -139.2 14.5
H21 -169.3 -34.0 -80.6
H22 148.5 17.6 -310.8
H23 68.5 19.6 86.3
H24 50.7 -163.3 -80.4
H25 -65.5 105.5 -85.7
H26 208.1 16.2 176.9
H27 0.7 -64.2 23.7
H28 195.6 185.0 -86.7
H29 -43.3 -23.3 -6.7
H30 -334.4 -176.5 120.8
H31 64.3 -90.6 -60.0